Reaction enthalpies from bond strengths (computed, gas phase, 298.15 K, bond dissociation enthalpies in kJ/mol, ±2 kJ/mol)

C#Cc1ccc(-c2ccccc2)nn1 + BrBr (bromine) → Brc1ccccc1 (bromobenzene) + C#Cc1ccc(Br)nn1; broken C-C in C#Cc1ccc(-c2ccccc2)nn1 486.5, Br-Br in BrBr (bromine) 192.5; formed C-Br in Brc1ccccc1 (bromobenzene) 343.3, C-Br in C#Cc1ccc(Br)nn1 325.3; ΔH 679.0 - 668.6 = 10.4 kJ/mol

C#Cc1ccc(C(=O)OC)nn1 + ClCl (chlorine) → C#Cc1nnc(C(=O)OC)cc1Cl + Cl (hydrogen chloride); broken C-H in C#Cc1ccc(C(=O)OC)nn1 470.6, Cl-Cl in ClCl (chlorine) 242.0; formed C-Cl in C#Cc1nnc(C(=O)OC)cc1Cl 394.9, H-Cl in Cl (hydrogen chloride) 431.1; ΔH 712.6 - 826.0 = -113.4 kJ/mol

C#Cc1ccc(C(C)=O)nn1 + OO (hydrogen peroxide) → C#Cc1ccc(C(=O)O)nn1 + CO (methanol); broken C-C in C#Cc1ccc(C(C)=O)nn1 376.6, O-O in OO (hydrogen peroxide) 209.5; formed C-O in C#Cc1ccc(C(=O)O)nn1 474.0, C-O in CO (methanol) 384.1; ΔH 586.1 - 858.1 = -272.0 kJ/mol

C#Cc1ccc(C(N)=O)nn1 + F (hydrogen fluoride) → C#Cc1ccc(F)nn1 + NC=O (formamide); broken C-C in C#Cc1ccc(C(N)=O)nn1 425.9, F-H in F (hydrogen fluoride) 570.3; formed C-F in C#Cc1ccc(F)nn1 525.4, C-H in NC=O (formamide) 392.6; ΔH 996.2 - 918.0 = 78.2 kJ/mol